**Isomers (calculated, isolated molecules, 298.15 K)**

C5H9BN4O3 (±0.02 eV):

| isomer | ΔH relative to the lowest isomer listed (eV) |
| --- | --- |
| NNc1cnc(CO)nc1B(O)O | 0.000 |
| NNc1cnc([C@@H](O)B(O)O)cn1 | 0.157 |

C6H10N2O3 (±0.009 eV):

| isomer | ΔH relative to the lowest isomer listed (eV) |
| --- | --- |
| NC[C@@H]1CC[C@@H]([N+](=O)[O-])C1=O | 0.000 |
| NC[C@@H]1CC[C@H]([N+](=O)[O-])C1=O | 0.024 |

C12H18O3S (±0.03 eV):

| isomer | ΔH relative to the lowest isomer listed (eV) |
| --- | --- |
| CC(C)(C)COc1cccc(S(C)(=O)=O)c1 | 0.000 |
| O=C(O[C@@H]1CCCO1)[C@@H]1SCC[C@H]2CC[C@H]21 | 0.170 |
| CC(C)(C)c1cccc(OCS(C)(=O)=O)c1 | 0.209 |
| COc1c(C(C)(C)C)cccc1S(C)(=O)=O | 0.438 |
| COC(Cc1ccc(C)cc1)(OC)[S@@](C)=O | 1.142 |
| COC(CCc1ccccc1)(OC)[S@@](C)=O | 1.212 |

C5H9NO2 (±0.008 eV):

| isomer | ΔH relative to the lowest isomer listed (eV) |
| --- | --- |
| NC/C=C/C(=O)CO | 0.000 |
| NC/C=C\C(=O)CO | 0.084 |